Calculated bond dissociation enthalpy by substituent (isolated molecules, 298.15 K, ±2 kJ/mol)

substituent: molecule; product; bond dissociation enthalpy (kJ/mol)
- methylthio: COc1cncc(SC)c1; COc1[c]c(SC)cnc1 + [H]; 469
- bromo: COc1cncc(Br)c1; COc1[c]c(Br)cnc1 + [H]; 475
- H: COc1cccnc1; COc1[c]ccnc1 + [H]; 469
- acetyl: COc1cncc(C(C)=O)c1; COc1[c]c(C(C)=O)cnc1 + [H]; 473
- aminomethyl: COc1cncc(CN)c1; COc1[c]c(CN)cnc1 + [H]; 471
- ethyl: CCc1cncc(OC)c1; CCc1[c]c(OC)cnc1 + [H]; 468
- dimethylamino: COc1cncc(N(C)C)c1; COc1[c]c(N(C)C)cnc1 + [H]; 466
- hydroxymethyl: COc1cncc(CO)c1; COc1[c]c(CO)cnc1 + [H]; 472
- phenyl: COc1cncc(-c2ccccc2)c1; COc1[c]c(-c2ccccc2)cnc1 + [H]; 469
- mercapto: COc1cncc(S)c1; COc1[c]c(S)cnc1 + [H]; 472
- acetamido: COc1cncc(NC(C)=O)c1; COc1[c]c(NC(C)=O)cnc1 + [H]; 471
- acetoxy: COc1cncc(OC(C)=O)c1; COc1[c]c(OC(C)=O)cnc1 + [H]; 471
- trifluoromethyl: COc1cncc(C(F)(F)F)c1; COc1[c]c(C(F)(F)F)cnc1 + [H]; 476
- nitro: COc1cncc([N+](=O)[O-])c1; COc1[c]c([N+](=O)[O-])cnc1 + [H]; 483
- amino: COc1cncc(N)c1; COc1[c]c(N)cnc1 + [H]; 474
- cyano: COc1cncc(C#N)c1; COc1[c]c(C#N)cnc1 + [H]; 477
- formyl: COc1cncc(C=O)c1; COc1[c]c(C=O)cnc1 + [H]; 479
- methoxy: COc1cncc(OC)c1; COc1[c]c(OC)cnc1 + [H]; 473
- carbamoyl: COc1cncc(C(N)=O)c1; COc1[c]c(C(N)=O)cnc1 + [H]; 470
- vinyl: C=Cc1cncc(OC)c1; C=Cc1[c]c(OC)cnc1 + [H]; 468
- methyl: COc1cncc(C)c1; COc1[c]c(C)cnc1 + [H]; 468
- fluoro: COc1cncc(F)c1; COc1[c]c(F)cnc1 + [H]; 482
- ethynyl: C#Cc1cncc(OC)c1; C#Cc1[c]c(OC)cnc1 + [H]; 475
- benzyl: COc1cncc(Cc2ccccc2)c1; COc1[c]c(Cc2ccccc2)cnc1 + [H]; 471
- cyclopropyl: COc1cncc(C2CC2)c1; COc1[c]c(C2CC2)cnc1 + [H]; 467
- tert-butyl: COc1cncc(C(C)(C)C)c1; COc1[c]c(C(C)(C)C)cnc1 + [H]; 464
- methylsulfonyl: COc1cncc(S(C)(=O)=O)c1; COc1[c]c(S(C)(=O)=O)cnc1 + [H]; 477
- carboxy: COc1cncc(C(=O)O)c1; COc1[c]c(C(=O)O)cnc1 + [H]; 477
- methoxycarbonyl: COC(=O)c1cncc(OC)c1; COC(=O)c1[c]c(OC)cnc1 + [H]; 476
- hydroxy: COc1cncc(O)c1; COc1[c]c(O)cnc1 + [H]; 478
- chloro: COc1cncc(Cl)c1; COc1[c]c(Cl)cnc1 + [H]; 477
- isopropyl: COc1cncc(C(C)C)c1; COc1[c]c(C(C)C)cnc1 + [H]; 466